Electron affinities of radicals (calculated, gas phase, 298.15 K, from a machine-learned potential, ±0.02 eV)

| radical | anion | electron affinity (eV) |
| --- | --- | --- |
| C=CCC=CS[C](C=C)S(C)(=O)=O | C=CCC=CS[C-](C=C)S(C)(=O)=O | 2.358 |
| [CH2]S(=O)(=O)C(C=C)SC=CCC=C | C=CCC=CSC(C=C)S([CH2-])(=O)=O | 2.555 |
| C=CCSC=CB([O])O | C=CCSC=CB([O-])O | 3.066 |